Isomers, calculated (gas phase, 298.15 K):

**C9H12O (±0.009 eV)**

isomer	ΔH relative to the lowest isomer listed (eV)
C=C(C=O)/C=C/C1CCC1	0.000
C=C(C=O)/C=C\C1CCC1	0.085

**C8H17N3OS (±0.01 eV)**

isomer	ΔH relative to the lowest isomer listed (eV)
ON[C@@H]1NCN[C@@H]2CCCCS[C@@H]12	0.000
ON[C@@H]1NCN[C@H]2CCCCS[C@H]12	0.081
ON[C@@H]1NCN[C@@H]2CCCCS[C@H]12	0.087
ON[C@@H]1NCN[C@H]2CCCCS[C@@H]12	0.090

**C8H13FO2 (±0.009 eV)**

isomer	ΔH relative to the lowest isomer listed (eV)
CC(C)(C)C(=O)/C=C\[C@@H](O)F	0.000
CC(C)(C)C(=O)/C=C/[C@@H](O)F	0.002

**C8H9NO2 (±0.009 eV)**

isomer	ΔH relative to the lowest isomer listed (eV)
C#CC/C=C/C=N/CC(=O)O	0.000
C#CC/C=C/C=N\CC(=O)O	0.038
C#CC/C=C\C=N\CC(=O)O	0.108
C#CC/C=C\C=N/CC(=O)O	0.185

**C12H21NO2 (±0.03 eV)**

isomer	ΔH relative to the lowest isomer listed (eV)
O=C(NC1CCCC1)C1(O)CCCCC1	0.000
CC(C)[C@@H]1OCC[C@@H]1C(=O)NC1CCC1	1.307
O=[N+]([O-])[C@@H]1CCCC[C@H]2CCCC[C@@H]2C1	3.123

**C10H16S (±0.009 eV)**

isomer	ΔH relative to the lowest isomer listed (eV)
CS/C(=C\C1CCC1)C1CC1	0.000
CS/C(=C/C1CCC1)C1CC1	0.048